Calculated reaction enthalpies from bond strengths (gas phase, 298.15 K, bond dissociation enthalpies in kJ/mol, ±2 kJ/mol):

CC(C)C(O)C(O)CS(C)=O + F → CC(C)C(O)F + CS(=O)CCO: ΔH 35.1 kJ/mol
  broken: C-C in CC(C)C(O)C(O)CS(C)=O 345.0, F-H in F 570.3
  formed: C-F in CC(C)C(O)F 497.5, C-H in CS(=O)CCO 382.7

CC(O)C(O)B(O)O + Br → CC(Br)C(O)B(O)O + O: ΔH -27.5 kJ/mol
  broken: C-O in CC(O)C(O)B(O)O 402.4, Br-H in Br 364.7
  formed: C-Br in CC(Br)C(O)B(O)O 298.2, O-H in O 496.4

CC(O)C(O)C=O + O → CC(O)C(O)C(=O)O + [H][H]: ΔH -18.9 kJ/mol
  broken: C-H in CC(O)C(O)C=O 385.9, O-H in O 496.4
  formed: C-O in CC(O)C(O)C(=O)O 465.8, H-H in [H][H] 435.4

CC(O)C(O)CCO + Cl → CC(Cl)C(O)CCO + O: ΔH -18.5 kJ/mol
  broken: C-O in CC(O)C(O)CCO 406.8, Cl-H in Cl 431.1
  formed: C-Cl in CC(Cl)C(O)CCO 360.0, O-H in O 496.4

CC(O)C(O)CF + C → CCF + CC(O)CO: ΔH 23.4 kJ/mol
  broken: C-C in CC(O)C(O)CF 376.5, C-H in C 438.0
  formed: C-C in CCF 388.2, C-H in CC(O)CO 402.9